Relaxed molecules, calculated positions (Å). Atoms in no particular order

atom  x (Å)   y (Å)   z (Å)
Cl1   -5.018  -0.077  -2.946
O2    1.107   0.864   -1.960
C3    2.107   0.025   1.193
H4    -3.367  -2.175  -1.992
C5    -3.712  -0.069  -1.809
H6    -1.984  2.047   0.174
H7    3.033   -1.147  2.749
C8    -1.614  -0.058  0.022
H9    2.002   0.940   1.784
H10   3.534   -0.779  -0.224
C11   -2.287  1.120   -0.293
H12   2.145   -2.107  1.568
H13   -0.489  -0.943  1.600
H14   -1.503  -2.168  -0.363
H15   1.090   1.699   -2.446
C16   0.905   -0.035  0.237
H17   4.263   0.142   1.092
H18   0.989   -0.924  -0.391
C19   -0.445  -0.055  0.972
C20   2.133   -1.173  2.134
H21   -0.496  0.820   1.622
H22   3.455   0.985   -0.227
H23   1.277   -1.193  2.806
C24   -3.338  1.124   -1.204
O25   0.803   2.314   -0.282
C26   -3.058  -1.257  -1.513
C27   3.415   0.102   0.410
H28   -3.862  2.037   -1.445
C29   0.929   1.177   -0.663
C30   -2.013  -1.242  -0.599

Bonds of each atom but hydrogen, with their lengths:
Cl1: C5 1.732
O2: H15 0.966, C29 1.346
C3: H9 1.094, C16 1.537, C20 1.524, C27 1.526
C5: Cl1 1.732, C24 1.389, C26 1.388
C8: C11 1.393, C19 1.506, C30 1.395
C11: H6 1.081, C8 1.393, C24 1.391
C16: C3 1.537, H18 1.092, C19 1.537, C29 1.510
C19: C8 1.506, H13 1.089, C16 1.537, H21 1.091
C20: C3 1.524, H7 1.090, H12 1.092, H23 1.088
C24: C5 1.389, C11 1.391, H28 1.080
O25: C29 1.206
C26: H4 1.081, C5 1.388, C30 1.388
C27: C3 1.526, H10 1.092, H17 1.089, H22 1.090
C29: O2 1.346, C16 1.510, O25 1.206
C30: C8 1.395, H14 1.083, C26 1.388

Double bond: O25=C29
Aromatic bonds: C5:C24, C5:C26, C8:C11, C8:C30, C11:C24, C26:C30

C16 [C@@H]: H18, C19, C29 clockwise seen from C3

SMILES: CC(C)[C@@H](Cc1ccc(Cl)cc1)C(=O)O

Atoms in the order of the SMILES: C27, C3, C20, C16, C19, C8, C11, C24, C5, Cl1, C26, C30, C29, O25, O2


atom  x (Å)   y (Å)   z (Å)
H1    0.349   0.814   2.285
C2    0.110   -1.850  1.106
S3    0.323   2.033   -1.420
C4    0.382   -0.799  -2.498
H5    1.463   -0.695  -2.566
H6    1.196   2.264   2.865
H7    1.596   1.589   1.274
C8    0.794   1.761   1.988
C9    -1.180  -2.201  0.825
H10   0.555   -1.955  2.083
C11   0.793   -1.345  -0.035
S12   -0.375  0.823   -2.893
H13   -1.887  2.302   -0.497
H14   -1.096  0.839   0.146
C15   -0.954  1.884   -0.126
C16   0.013   -1.327  -1.160
H17   1.817   -1.003  -0.033
S18   -1.567  -1.923  -0.820
H19   -1.916  -2.617  1.491
S20   -0.457  2.856   1.295
H21   0.044   -1.448  -3.306

Bonds of each atom but hydrogen, with their lengths:
C2: C9 1.366, H10 1.079, C11 1.422
S3: S12 2.030, C15 1.824
C4: H5 1.088, S12 1.833, C16 1.485, H21 1.090
C8: H1 1.088, H6 1.088, H7 1.087, S20 1.801
C9: C2 1.366, S18 1.713, H19 1.076
C11: C2 1.422, C16 1.369, H17 1.080
S12: S3 2.030, C4 1.833
C15: S3 1.824, H13 1.088, H14 1.089, S20 1.792
C16: C4 1.485, C11 1.369, S18 1.723
S18: C9 1.713, C16 1.723
S20: C8 1.801, C15 1.792

Aromatic bonds: C2:C9, C2:C11, C9:S18, C11:C16, C16:S18

SMILES: CSCSSCc1cccs1

Atoms in the order of the SMILES: C8, S20, C15, S3, S12, C4, C16, C11, C2, C9, S18


atom  x (Å)   y (Å)   z (Å)
H1    0.195   -1.530  -3.459
C2    0.358   1.423   1.334
C3    1.182   -1.059  -0.496
H4    1.346   1.026   -3.415
C5    -0.123  -0.869  0.156
C6    0.486   -0.639  -2.902
C7    -0.627  1.714   2.486
C8    1.445   -0.987  -1.808
H9    -1.254  -2.020  -1.206
H10   0.566   -0.573  2.142
H11   2.014   -1.246  0.175
C12   -1.367  0.408   2.121
H13   2.464   -1.154  -2.143
C14   -0.078  -0.064  1.418
H15   -1.190  2.642   2.452
H16   -0.133  1.630   3.454
H17   1.411   1.658   1.476
H18   -2.154  0.606   1.394
H19   0.012   1.864   0.398
H20   -0.423  -0.193  -2.493
H21   -1.765  -0.207  2.925
O22   1.093   0.217   -3.864
C23   -1.256  -1.397  -0.324
H24   -2.201  -1.248  0.180

Bonds of each atom but hydrogen, with their lengths:
C2: C7 1.543, C14 1.552, H17 1.088, H19 1.091
C3: C5 1.471, C8 1.340, H11 1.085
C5: C3 1.471, C14 1.498, C23 1.339
C6: H1 1.090, C8 1.496, H20 1.092, O22 1.424
C7: C2 1.543, C12 1.545, H15 1.086, H16 1.090
C8: C3 1.340, C6 1.496, H13 1.086
C12: C7 1.545, C14 1.542, H18 1.090, H21 1.088
C14: C2 1.552, C5 1.498, H10 1.095, C12 1.542
O22: H4 0.959, C6 1.424
C23: C5 1.339, H9 1.080, H24 1.081

Double bonds: C3=C8, C5=C23

C3=C8 Z: C5 and C6 on the same side

SMILES: C=C(/C=C\CO)C1CCC1

Atoms in the order of the SMILES: C23, C5, C3, C8, C6, O22, C14, C2, C7, C12


atom  x (Å)   y (Å)   z (Å)
C1    -0.196  1.338   -0.073
C2    1.076   -0.661  -0.570
N3    -1.885  -0.233  1.674
N4    0.608   1.562   -1.162
C5    -0.860  -0.877  1.097
O6    0.317   -1.519  -1.383
H7    -0.071  -2.171  -0.780
H8    -1.985  0.763   1.545
H9    1.968   -1.150  -0.180
C10   0.239   0.009   0.530
O11   2.305   0.534   -2.329
C12   1.462   0.507   -1.478
H13   0.887   0.269   1.374
O14   -1.046  2.092   0.338
H15   0.576   2.417   -1.694
H16   -2.646  -0.785  2.029
O17   -0.749  -2.094  1.059

Bonds of each atom but hydrogen, with their lengths:
C1: N4 1.372, C10 1.523, O14 1.208
C2: O6 1.405, H9 1.089, C10 1.536, C12 1.529
N3: C5 1.341, H8 1.009, H16 1.005
N4: C1 1.372, C12 1.394, H15 1.008
C5: N3 1.341, C10 1.521, O17 1.223
O6: C2 1.405, H7 0.969
C10: C1 1.523, C2 1.536, C5 1.521, H13 1.095
O11: C12 1.198
C12: C2 1.529, N4 1.394, O11 1.198
O14: C1 1.208
O17: C5 1.223

Double bonds: C1=O14, C5=O17, O11=C12

SMILES: NC(=O)[C@@H]1C(=O)NC(=O)[C@@H]1O

Atoms in the order of the SMILES: N3, C5, O17, C10, C1, O14, N4, C12, O11, C2, O6


atom  x (Å)   y (Å)   z (Å)
H1    0.821   1.683   -0.990
H2    -1.082  0.089   1.826
N3    -1.193  0.992   -0.703
H4    0.282   -0.463  2.533
O5    1.962   -1.713  -0.180
H6    1.694   0.593   1.059
H7    -1.890  1.669   -0.439
C8    -1.317  -0.280  -1.200
C9    0.254   0.916   -0.465
C10   0.206   -0.468  -1.176
C11   0.786   -1.651  -0.449
N12   -0.131  -0.202  1.649
H13   0.094   -2.474  -0.216
C14   0.637   0.851   0.999
O15   -2.263  -0.948  -1.518
H16   0.627   -0.432  -2.181
H17   0.509   1.840   1.453

Bonds of each atom but hydrogen, with their lengths:
N3: H7 1.007, C8 1.371, C9 1.468
O5: C11 1.208
C8: N3 1.371, C10 1.535, O15 1.201
C9: H1 1.089, N3 1.468, C10 1.557, C14 1.515
C10: C8 1.535, C9 1.557, C11 1.505, H16 1.090
C11: O5 1.208, C10 1.505, H13 1.100
N12: H2 1.010, H4 1.010, C14 1.456
C14: H6 1.090, C9 1.515, N12 1.456, H17 1.096
O15: C8 1.201

Double bonds: O5=C11, C8=O15

SMILES: NC[C@@H]1NC(=O)[C@@H]1C=O

Atoms in the order of the SMILES: N12, C14, C9, N3, C8, O15, C10, C11, O5


atom  x (Å)   y (Å)   z (Å)
Br1   0.685   -0.735  2.740
H2    1.154   1.509   1.783
H3    -1.688  -1.106  -1.760
H4    -0.441  0.058   -2.294
H5    0.046   -1.521  -1.656
C6    0.372   0.789   1.581
O7    -0.709  -0.199  -0.250
H8    -0.611  1.170   1.828
C9    0.451   0.332   0.150
C10   -0.690  -0.725  -1.583
O11   1.430   0.432   -0.541

Bonds of each atom but hydrogen, with their lengths:
Br1: C6 1.940
C6: Br1 1.940, H2 1.082, H8 1.083, C9 1.504
O7: C9 1.337, C10 1.433
C9: C6 1.504, O7 1.337, O11 1.202
C10: H3 1.083, H4 1.087, H5 1.087, O7 1.433
O11: C9 1.202

Double bond: C9=O11

SMILES: COC(=O)CBr

Atoms in the order of the SMILES: C10, O7, C9, O11, C6, Br1


atom  x (Å)   y (Å)   z (Å)
H1    0.296   1.209   -0.452
O2    1.547   -2.172  1.181
H3    -0.636  -1.554  -0.360
O4    2.293   -0.998  -0.559
H5    1.106   2.679   2.696
C6    -0.030  -0.746  0.060
H7    -1.715  -0.112  1.242
Si8   -1.131  0.461   -2.178
H9    1.863   -0.349  -1.145
H10   -0.756  1.616   -3.009
H11   -2.516  0.639   -1.691
C12   0.011   0.842   1.945
C13   1.349   -1.377  0.304
N14   0.040   0.340   -0.908
H15   -1.074  -0.797  -2.942
C16   -0.659  -0.335  1.397
C17   0.595   1.825   2.325
H18   -0.579  -1.169  2.092

Bonds of each atom but hydrogen, with their lengths:
O2: C13 1.200
O4: H9 0.974, C13 1.334
C6: H3 1.094, C13 1.536, N14 1.456, C16 1.534
Si8: H10 1.471, H11 1.479, N14 1.732, H15 1.473
C12: C16 1.461, C17 1.205
C13: O2 1.200, O4 1.334, C6 1.536
N14: H1 1.014, C6 1.456, Si8 1.732
C16: C6 1.534, H7 1.090, C12 1.461, H18 1.089
C17: H5 1.062, C12 1.205

Double bond: O2=C13
Triple bond: C12#C17

C6 [C@@H]: H3, N14, C13 clockwise seen from C16

SMILES: C#CC[C@@H](N[SiH3])C(=O)O

Atoms in the order of the SMILES: C17, C12, C16, C6, N14, Si8, C13, O2, O4


atom  x (Å)   y (Å)   z (Å)
H1    -1.543  2.318   -1.469
H2    2.461   -0.293  4.908
H3    0.914   -1.038  4.235
C4    0.138   -1.216  1.705
H5    0.338   -2.210  2.112
C6    1.848   -0.527  4.049
C7    -0.725  1.413   -3.299
C8    2.233   -0.190  2.817
H9    -2.819  1.553   -2.436
H10   -0.496  -0.693  2.421
C11   -1.230  0.184   -1.604
H12   -1.141  0.929   -4.180
C13   -0.557  -1.307  0.363
H14   -1.442  -1.945  0.434
H15   0.096   -1.747  -0.391
C16   -1.027  0.049   -0.126
C17   0.070   0.412   -2.434
C18   -1.767  1.511   -2.164
H19   0.513   -0.454  -2.920
H20   0.827   0.905   -1.825
H21   -1.771  -0.684  -1.987
C22   1.453   -0.472  1.591
O23   1.884   -0.119  0.510
O24   -1.207  0.968   0.645
H25   3.168   0.326   2.641
H26   -0.218  2.326   -3.600

Bonds of each atom but hydrogen, with their lengths:
C4: H5 1.093, H10 1.090, C13 1.514, C22 1.515
C6: H2 1.081, H3 1.081, C8 1.334
C7: H12 1.088, C17 1.543, C18 1.544, H26 1.087
C8: C6 1.334, C22 1.480, H25 1.082
C11: C16 1.498, C17 1.559, C18 1.537, H21 1.092
C13: C4 1.514, H14 1.093, H15 1.090, C16 1.516
C16: C11 1.498, C13 1.516, O24 1.213
C17: C7 1.543, C11 1.559, H19 1.087, H20 1.089
C18: H1 1.088, C7 1.544, H9 1.087, C11 1.537
C22: C4 1.515, C8 1.480, O23 1.216
O23: C22 1.216
O24: C16 1.213

Double bonds: C6=C8, C16=O24, C22=O23

SMILES: C=CC(=O)CCC(=O)C1CCC1

Atoms in the order of the SMILES: C6, C8, C22, O23, C4, C13, C16, O24, C11, C18, C7, C17